Bond lengths and angles (computed, gas phase, atoms numbered as in the SMILES, hydrogens last):

FC(F)[C@@H](Nc1ccnnn1)c1ccccc1:

| bond | length (Å) |
| --- | --- |
| F1-C2 | 1.358 |
| C2-F3 | 1.355 |
| C2-C4 | 1.526 |
| C4-N5 | 1.454 |
| N5-C6 | 1.356 |
| C6:C7 | 1.400 |
| C7:C8 | 1.366 |
| C8:N9 | 1.350 |
| N9:N10 | 1.308 |
| N10:N11 | 1.328 |
| C4-C12 | 1.507 |
| C12:C13 | 1.396 |
| C13:C14 | 1.390 |
| C14:C15 | 1.391 |
| C15:C16 | 1.389 |
| C16:C17 | 1.390 |
| N11:C6 | 1.340 |
| C17:C12 | 1.392 |

| angle | value (degrees) |
| --- | --- |
| F1-C2-F3 | 107.4 |
| F1-C2-C4 | 110.8 |
| F3-C2-C4 | 108.8 |
| C2-C4-N5 | 109.8 |
| C2-C4-C12 | 112.8 |
| N5-C4-C12 | 110.1 |
| C4-N5-C6 | 122.7 |
| N5-C6-C7 | 122.1 |
| N5-C6-N11 | 117.0 |
| C7-C6-N11 | 120.9 |
| C6-C7-C8 | 115.1 |
| C7-C8-N9 | 123.0 |
| C8-N9-N10 | 118.8 |
| N9-N10-N11 | 122.2 |

FC(F)[C@@H](Oc1cccs1)[C@@]12NCCC[C@@H]1CSCS2:

| bond | length (Å) |
| --- | --- |
| F1-C2 | 1.362 |
| C2-F3 | 1.353 |
| C2-C4 | 1.534 |
| C4-O5 | 1.416 |
| O5-C6 | 1.357 |
| C6:C7 | 1.364 |
| C7:C8 | 1.427 |
| C8:C9 | 1.361 |
| C9:S10 | 1.720 |
| C4-C11 | 1.540 |
| C11-N12 | 1.460 |
| N12-C13 | 1.465 |
| C13-C14 | 1.522 |
| C14-C15 | 1.524 |
| C15-C16 | 1.537 |
| C16-C17 | 1.527 |
| C17-S18 | 1.812 |
| S18-C19 | 1.812 |
| C19-S20 | 1.796 |
| S10:C6 | 1.725 |
| C16-C11 | 1.549 |
| S20-C11 | 1.836 |

| angle | value (degrees) |
| --- | --- |
| F1-C2-F3 | 106.7 |
| F1-C2-C4 | 108.4 |
| F3-C2-C4 | 110.2 |
| C2-C4-O5 | 111.6 |
| C2-C4-C11 | 112.2 |
| O5-C4-C11 | 107.4 |
| C4-O5-C6 | 116.3 |
| O5-C6-C7 | 131.1 |
| O5-C6-S10 | 116.3 |
| C7-C6-S10 | 112.6 |
| C6-C7-C8 | 111.2 |
| C7-C8-C9 | 113.3 |
| C8-C9-S10 | 111.7 |
| C9-S10-C6 | 91.1 |